**Computed effects of one substituent (gas phase, 298.15 K, ±2 kJ/mol)**

Addition of methanol to the carbonyl group with CO:

substituent: molecule | product | reaction enthalpy (kJ/mol)
- allyl: C=CCC(=O)Cc1ccc(N)cc1 | C=CCC(O)(Cc1ccc(N)cc1)OC | -45.9
- phenyl: Nc1ccc(CC(=O)c2ccccc2)cc1 | COC(O)(Cc1ccc(N)cc1)c1ccccc1 | -39.6
- vinyl: C=CC(=O)Cc1ccc(N)cc1 | C=CC(O)(Cc1ccc(N)cc1)OC | -38.9
- propynyl: CC#CC(=O)Cc1ccc(N)cc1 | CC#CC(O)(Cc1ccc(N)cc1)OC | -37.6
- hydroxymethyl: Nc1ccc(CC(=O)CO)cc1 | COC(O)(CO)Cc1ccc(N)cc1 | -42.1

Bond dissociation enthalpy:

substituent: molecule | product | bond dissociation enthalpy (kJ/mol)
- H: FC(F)(F)CNc1ccccc1 | FC(F)(F)[CH]Nc1ccccc1 + [H] | 376.3
- methylthio: CSc1cccc(NCC(F)(F)F)c1 | CSc1cccc(N[CH]C(F)(F)F)c1 + [H] | 376.9
- methyl: Cc1cccc(NCC(F)(F)F)c1 | Cc1cccc(N[CH]C(F)(F)F)c1 + [H] | 375.8
- carboxy: O=C(O)c1cccc(NCC(F)(F)F)c1 | O=C(O)c1cccc(N[CH]C(F)(F)F)c1 + [H] | 378.6
- formyl: O=Cc1cccc(NCC(F)(F)F)c1 | O=Cc1cccc(N[CH]C(F)(F)F)c1 + [H] | 379.6

- methoxy: COc1ccccc1C(N)=O | COc1cc[c]cc1C(N)=O + [H] | 476.1
- methyl: Cc1ccccc1C(N)=O | Cc1cc[c]cc1C(N)=O + [H] | 473.3
- hydroxymethyl: NC(=O)c1ccccc1CO | NC(=O)c1c[c]ccc1CO + [H] | 473.3
- isopropyl: CC(C)c1ccccc1C(N)=O | CC(C)c1cc[c]cc1C(N)=O + [H] | 473.0
- acetamido: CC(=O)Nc1ccccc1C(N)=O | CC(=O)Nc1cc[c]cc1C(N)=O + [H] | 475.5